## Electron affinities of radicals (computed, gas phase, 298.15 K, machine-learned potential, ±0.4 kcal/mol)

radical,anion,electron affinity (kcal/mol)
[CH2]C(=O)NC(=C)C,C=C(C)NC([CH2-])=O,39.6
C=C(C)[N]C(C)=O,C=C(C)[N-]C(C)=O,53.8